Calculated geometry (gas phase, Å, at the energy minimum):

20
C5H8N2O5
C 0.2363 -1.3714 1.3441
O 0.2207 -2.6426 1.7541
H -0.1001 3.9381 -2.3714
N 0.8040 1.0396 -0.0283
O 1.5439 -0.2700 -1.7608
O -0.3045 -0.4561 1.9186
H -1.5541 -2.5515 2.8277
C -0.5328 3.0147 -2.7442
N 0.9590 -1.2772 0.1815
H 0.0723 0.9938 0.6742
H -1.5550 3.1663 -3.0717
C -0.5215 -2.8595 2.9620
O -1.3096 1.0862 -1.5140
H 1.2744 -2.1350 -0.2398
H -0.0786 -2.2987 3.7799
H -0.4582 -3.9247 3.1475
H 0.0679 2.6701 -3.5846
O 0.6339 2.0851 -0.9333
C 1.1069 -0.1576 -0.6446
C -0.5046 1.9506 -1.6966

Structure: COC(=O)NC(=O)NOC(C)=O

22
C5H11N2O3P
H -0.3996 4.0724 -2.1800
H 1.0129 4.3712 -1.1502
H 1.5903 -3.7668 1.4054
P 0.7789 -2.3781 -0.3711
O -1.0029 -0.6639 1.5725
H -0.5014 5.2714 -0.8611
O 0.6043 1.7975 -1.3728
H 0.6406 -2.4190 2.0789
C -0.8569 -3.1898 -0.2845
N 0.3459 -0.7030 -0.2808
C -0.1255 2.1141 -0.4604
H -0.6922 -4.2670 -0.2388
H 2.3027 -2.1564 1.4922
N -0.6394 1.2772 0.4910
H -1.4147 -2.9729 -1.1941
H 0.7175 -0.0784 -0.9856
C -0.4503 -0.1117 0.6436
H -1.2324 1.6827 1.1953
H -1.4263 -2.8689 0.5847
C -0.0719 4.3284 -1.1767
C 1.3742 -2.7006 1.3271
O -0.5539 3.3616 -0.2347

Structure: COC(=O)NC(=O)NP(C)C

23
C8H9N3O3
C -1.6182 -3.4525 -2.7567
C 0.5587 1.1288 1.2145
N 1.3313 2.5241 3.5283
H -2.5136 -3.4341 -2.1426
H -0.8676 -4.0811 -2.2870
H 0.7713 0.8419 4.5734
H 1.8171 4.0670 2.2656
H -0.1920 -0.5773 0.3038
H -1.8446 -3.8036 -3.7559
C 0.8469 1.2796 3.5866
C 1.4247 3.0593 2.3101
C -0.7633 -1.5138 -1.7958
C 1.0615 2.4243 1.1274
H -0.2851 0.0343 -3.0340
N -0.3006 -0.2563 -2.0709
H 1.1663 2.9187 0.1778
N 0.1518 0.3587 0.1229
C 0.4514 0.5494 2.4794
O 0.5318 1.7928 -1.6338
O -0.8500 -2.0147 -0.6955
C 0.1670 0.7311 -1.1818
H 0.0664 -0.4548 2.5956
O -1.1113 -2.1219 -2.9313

Structure: COC(=O)NC(=O)Nc1ccncc1

19
C3H9BN2O4
C 0.5756 -0.1840 0.1605
H -0.0922 1.7038 1.7096
H -2.0287 0.7135 -0.3109
H 1.7347 -4.0594 -1.5894
C -2.2437 1.5722 0.3279
H 0.9525 1.4411 -1.0250
B 1.1604 -2.4565 -0.6792
H -2.3393 1.2243 1.3581
H 0.6255 3.0288 0.7472
N 0.6461 1.1519 -0.1136
O 1.7397 -3.1111 -1.7257
C 0.0029 2.1393 0.7147
N 1.1210 -1.0115 -0.7918
O 0.6547 -3.1051 0.3902
H 1.5283 -0.5828 -1.6046
H -3.1715 2.0342 0.0061
O 0.0743 -0.6145 1.1934
H 0.2967 -2.4485 1.0113
O -1.2370 2.5644 0.2213

Structure: COCNC(=O)NB(O)O

17
C4H8N2O3
N 0.6347 0.3852 0.1612
C 1.5353 -0.5121 -2.3943
H -3.0717 1.1331 1.1394
O -1.1005 1.5174 1.3239
C -2.1393 0.5784 1.1113
H 0.9678 -2.2897 -1.5649
H 0.1597 0.1017 2.1354
H 0.8389 1.7060 1.7325
H -2.0414 0.0886 0.1408
O 0.1415 -1.8002 0.6203
H 1.8164 -1.0977 -3.2780
N 1.0326 -1.2991 -1.3988
O 1.6701 0.6921 -2.3464
H 0.9734 0.9950 -0.5705
H -2.1385 -0.1870 1.8901
C 0.1612 0.9197 1.4140
C 0.5600 -0.9316 -0.1160

Structure: COCNC(=O)NC=O

19
C5H9N3O2
C 0.0332 2.4145 -0.9517
H 0.0718 2.4748 -2.0359
H 0.0557 -1.9612 -1.4230
C -1.3386 2.7288 -0.5126
O 0.5947 -0.9325 1.5116
H 2.1054 -0.9047 0.2203
H -0.3550 -2.6907 2.0525
H -0.9084 -1.1940 2.8361
H 1.3259 -2.4996 0.3843
C 0.0700 0.0436 -1.3689
H 0.7086 3.1562 -0.5319
N 0.3225 -1.1951 -0.8328
N -2.4032 2.9629 -0.1280
N 0.4559 1.0924 -0.5574
H -1.3639 -1.5315 1.1522
H 0.4820 0.8937 0.4328
C -0.5772 -1.6315 1.9005
O -0.4326 0.1974 -2.4642
C 1.1531 -1.4236 0.3161

Structure: COCNC(=O)NCC#N